Bond strengths of CCc1cccnc1OOC (calculated, gas phase, 298.15 K, some bonds left out, ±0.02 eV)

bond	radicals formed	bond dissociation enthalpy (eV)
C-H	CCc1c[c]cnc1OOC + hydrogen atom, [H]	4.959
C-H	CCc1[c]ccnc1OOC + hydrogen atom, [H]	4.872
C-H	CCc1cc[c]nc1OOC + hydrogen atom, [H]	4.699
C-C	ethyl radical, [CH2]C + COOc1[c]cccn1	4.508
C-H	[CH2]Cc1cccnc1OOC + hydrogen atom, [H]	4.431
C-H	C[CH]c1cccnc1OOC + hydrogen atom, [H]	3.786
C-O	CCc1[c]nccc1 + CO[O]	3.531
C-C	methyl radical, [CH3] + [CH2]c1cccnc1OOC	3.365
C-O	CCc1cccnc1O[O] + methyl radical, [CH3]	3.093
O-O	CCc1cccnc1[O] + methoxy radical, C[O]	0.873